## Bond lengths and angles, computed (gas phase, atoms numbered as in the SMILES, hydrogens last)

### OOCCBr

bond,length (Å)
O1-O2,1.455
O2-C3,1.416
C3-C4,1.512
C4-Br5,1.940

angle,value (degrees)
O1-O2-C3,106.0
O2-C3-C4,110.9
C3-C4-Br5,108.9

### OOCCOc1ccccc1

bond,length (Å)
O1-O2,1.448
O2-C3,1.415
C3-C4,1.510
C4-O5,1.421
O5-C6,1.368
C6:C7,1.395
C7:C8,1.385
C8:C9,1.394
C9:C10,1.386
C10:C11,1.395
C11:C6,1.390

angle,value (degrees)
O1-O2-C3,107.6
O2-C3-C4,112.1
C3-C4-O5,108.0
C4-O5-C6,117.4
O5-C6-C7,115.6
O5-C6-C11,124.1
C7-C6-C11,120.3
C6-C7-C8,119.8
C7-C8-C9,120.5
C8-C9-C10,119.3
C9-C10-C11,120.9
C10-C11-C6,119.1